**Bonds broken and formed (calculated, isolated molecules, 298.15 K, bond dissociation enthalpies in kcal/mol, ±0.6 kcal/mol)**

CC(C)c1cccc(C(=O)OCS(C)(=O)=O)c1 + hydrogen chloride, Cl → CS(=O)(=O)CCl + CC(C)c1cccc(C(=O)O)c1: ΔH -0.9 kcal/mol
  broken: C-O in CC(C)c1cccc(C(=O)OCS(C)(=O)=O)c1 87.8, Cl-H in hydrogen chloride, Cl 103.0
  formed: C-Cl in CS(=O)(=O)CCl 82.4, O-H in CC(C)c1cccc(C(=O)O)c1 109.3

CSCOC(=O)C(C)N + hydrogen fluoride, F → fluoromethane, CF + CSCOC(=O)CN: ΔH 16.8 kcal/mol
  broken: C-C in CSCOC(=O)C(C)N 72.0, F-H in hydrogen fluoride, F 136.3
  formed: C-F in fluoromethane, CF 110.3, C-H in CSCOC(=O)CN 81.2